Computed vibrations of NCc1[nH]cnc1C#CCC(=O)NCO, C9H12N4O2 (gas phase, harmonic):

Harmonic vibrations (cm^-1): 11, 27, 40, 60, 93, 102, 122, 127, 175, 232, 253, 273, 307, 333, 382, 411, 458, 495, 502, 547, 580, 594, 603, 628, 672, 707, 718, 736, 836, 867, 874, 954, 955, 997, 1011, 1052, 1060, 1095, 1101, 1101, 1142, 1184, 1228, 1261, 1267, 1291, 1310, 1313, 1349, 1382, 1409, 1427, 1450, 1459, 1476, 1510, 1514, 1529, 1562, 1631, 1662, 1728, 2308, 3025, 3059, 3062, 3066, 3103, 3150, 3265, 3504, 3593, 3612, 3653, 3783
Zero-point energy: 570.3 kJ/mol
Entropy at 298.15 K (vibrations below 60 cm^-1 counted as 60): 524.0 J/(mol K)
Rotational constants (GHz): 1.319, 0.227, 0.197